Isomers of C9H21ClN3P (calculated, gas phase, 298.15 K, ±0.01 eV)

{"isomer": "CP(C)C[C@@H]1CC[C@H](Cl)[C@](N)(NN)C1", "relative_enthalpy_ev": 0.000}
{"isomer": "CP(C)C[C@@H]1CC[C@@H](Cl)[C@](N)(NN)C1", "relative_enthalpy_ev": 0.057}
{"isomer": "CP(C)C[C@@H]1CC[C@H](Cl)[C@@](N)(NN)C1", "relative_enthalpy_ev": 0.184}
{"isomer": "CP(C)C[C@@H]1CC[C@@H](Cl)[C@@](N)(NN)C1", "relative_enthalpy_ev": 0.275}